## Reaction enthalpies from bond strengths, computed (gas phase, 298.15 K, bond dissociation enthalpies in kJ/mol, ±2 kJ/mol)

C=CC(C)(C)C + chlorine (ClCl) -> C=CC(C)(C)Cl + chloromethane (CCl); broken C-C in C=CC(C)(C)C 306, Cl-Cl in chlorine (ClCl) 242; formed C-Cl in C=CC(C)(C)Cl 293, C-Cl in chloromethane (CCl) 350; ΔH 548 - 643 = -95 kJ/mol

C=Cc1cccc(F)c1 + hydrogen ([H][H]) -> hydrogen fluoride (F) + styrene (C=Cc1ccccc1); broken F-C in C=Cc1cccc(F)c1 529, H-H in hydrogen ([H][H]) 435; formed F-H in hydrogen fluoride (F) 570, C-H in styrene (C=Cc1ccccc1) 471; ΔH 964 - 1041 = -77 kJ/mol